**Computed conformers (isolated molecules, atoms numbered as in the SMILES, hydrogens last, from a machine-learned potential, ±0.4 kJ/mol)**

**C=Cc1ncccc1C(=O)O**

conformer: shape | relative energy (kJ/mol)
1: C1-C2-C3-N4 -1°; C7-C8-C9-O10 180°; C8-C9-O11-H18 -180° | 0.0
2: C1-C2-C3-N4 -4°; C7-C8-C9-O10 -24°; C8-C9-O11-H18 -178° | 3.8
3: C1-C2-C3-N4 141°; C7-C8-C9-O10 -44°; C8-C9-O11-H18 -179° | 14.5
4: C1-C2-C3-N4 139°; C7-C8-C9-O10 136°; C8-C9-O11-H18 176° | 16.4
5: C1-C2-C3-N4 -2°; C7-C8-C9-O10 -134°; C8-C9-O11-H18 9° | 22.5

**NC[C@@H]1CCC[C@@H]1c1ccccc1**

1: H14-N1-C2-C3 67°; N1-C2-C3-C4 -175°; C6-C7-C8-C9 152° | 0.0
2: H14-N1-C2-C3 -73°; N1-C2-C3-C4 -173°; C6-C7-C8-C9 125° | 1.6
3: H14-N1-C2-C3 -164°; N1-C2-C3-C4 62°; C6-C7-C8-C9 -5° | 2.3
4: H14-N1-C2-C3 -65°; N1-C2-C3-C4 -175°; C6-C7-C8-C9 -40° | 3.6
5: H14-N1-C2-C3 -65°; N1-C2-C3-C4 -61°; C6-C7-C8-C9 -18° | 4.6

**NC[C@@H]1CCC[C@H]1c1ccccc1**

1: H14-N1-C2-C3 -175°; N1-C2-C3-C4 -64°; C6-C7-C8-C9 -118° | 0.0
2: H14-N1-C2-C3 -175°; N1-C2-C3-C4 -65°; C6-C7-C8-C9 -118° | 0.1
3: H14-N1-C2-C3 -164°; N1-C2-C3-C4 65°; C6-C7-C8-C9 -121° | 0.5
4: H14-N1-C2-C3 60°; N1-C2-C3-C4 -178°; C6-C7-C8-C9 -113° | 1.0
5: H14-N1-C2-C3 60°; N1-C2-C3-C4 -176°; C6-C7-C8-C9 62° | 2.2

**FC(F)(F)O[C@@H]1CC[C@@H](Cl)c2nncnc21**

1: F1-C2-O5-C6 -64°; C2-O5-C6-C7 -105° | 0.0
2: F1-C2-O5-C6 59°; C2-O5-C6-C7 -114° | 12.0
3: F1-C2-O5-C6 -176°; C2-O5-C6-C7 -131° | 13.7
4: F1-C2-O5-C6 168°; C2-O5-C6-C7 58° | 13.7

**FC(F)(F)O[C@@H]1CC[C@H](Cl)c2nncnc21**

1: F1-C2-O5-C6 -61°; C2-O5-C6-C7 -112° | 0.0
2: F1-C2-O5-C6 -63°; C2-O5-C6-C7 -104° | 6.0
3: F1-C2-O5-C6 39°; C2-O5-C6-C7 53° | 7.9
4: F1-C2-O5-C6 -73°; C2-O5-C6-C7 59° | 22.6

**CC(C)c1c[nH]c([N+](=O)[O-])n1**

1: C1-C2-C4-C5 -118°; N6-C7-N8-O9 -180° | 0.0
2: C1-C2-C4-C5 62°; N6-C7-N8-O9 0° | 5.3